Distorted molecules, calculated positions (Å) and forces (kJ/mol/Å, ±0.9). Atoms in the order of the SMILES, hydrogens last

C=C[C@H](OC/C=C/B(O)O)[N+](=O)[O-]

Energy above the relaxed shape: 224.4 kJ/mol

atom x y z Fx Fy Fz
C1 0.953 -0.692 3.225 179.5 -123.5 378.8
C2 -0.227 -0.315 2.847 -91.5 -37.4 -104.0
C3 -0.569 -0.484 1.423 -1028.5 466.3 526.9
O4 -1.255 0.757 1.073 142.6 -138.1 48.9
C5 -1.449 0.932 -0.313 -206.9 -427.1 -55.4
C6 -0.238 1.059 -1.088 246.1 308.0 99.5
C7 0.264 0.296 -2.038 -269.5 -195.7 -111.9
B8 1.480 0.603 -2.899 188.4 -271.3 -252.9
O9 2.455 1.490 -2.657 -0.6 116.0 56.6
O10 1.783 -0.291 -3.998 -439.9 46.1 354.6
N11 -1.643 -1.635 1.217 -227.5 160.7 99.6
O12 -1.079 -2.685 1.074 -35.4 -115.4 -31.0
O13 -2.926 -1.423 1.321 418.1 -59.2 -44.0
H14 1.666 -1.214 2.646 48.4 -10.6 -99.6
H15 1.214 -0.763 4.335 -36.5 60.7 -154.8
H16 -0.951 0.069 3.527 -47.8 26.5 11.7
H17 0.138 -0.669 0.876 723.5 -229.7 -587.6
H18 -2.166 1.701 -0.341 -51.1 118.3 -54.8
H19 -1.986 -0.051 -0.766 69.9 193.2 96.9
H20 0.392 1.946 -0.751 -65.1 -84.9 -37.3
H21 -0.461 -0.549 -2.346 140.8 103.1 30.4
H22 2.221 2.086 -1.938 23.9 -3.4 -8.9
H23 2.550 -0.117 -4.431 319.0 97.6 -161.8

C#CCNC(=S)NCOC

Energy above the relaxed shape: 354.6 kJ/mol

atom x y z Fx Fy Fz
C1 -1.329 3.422 -1.580 -146.7 -593.4 155.4
C2 -1.627 2.235 -1.265 71.8 340.1 -157.3
C3 -1.972 0.764 -1.168 1.0 262.0 372.8
N4 -0.940 0.210 -0.253 206.7 -45.5 -1.9
C5 -0.895 -1.130 0.092 -748.5 306.6 -436.2
S6 -2.235 -2.102 -0.280 53.9 -32.4 -36.8
N7 -0.060 -1.427 0.935 357.3 -872.8 521.1
C8 0.803 -0.567 1.582 84.5 -427.4 513.3
O9 1.626 0.002 0.791 182.8 448.5 -157.0
C10 2.585 -0.769 0.309 -21.9 35.0 -965.7
H11 -1.139 4.423 -1.700 33.7 153.8 -21.2
H12 -1.951 0.375 -2.119 -7.9 -121.8 -192.3
H13 -3.018 0.695 -0.674 176.1 -25.8 -88.8
H14 0.045 0.622 -0.101 -244.5 11.1 -108.0
H15 -0.160 -2.574 1.269 41.9 436.0 -123.6
H16 1.398 -1.166 2.434 -117.6 63.8 -163.5
H17 0.288 0.100 2.146 -170.3 246.6 124.4
H18 3.194 -1.252 0.904 248.8 -240.1 351.9
H19 3.230 -0.138 -0.416 -72.9 -56.7 151.0
H20 2.167 -1.509 -0.608 71.4 112.5 262.6